**Bond dissociation enthalpy by substituent, calculated (isolated molecules, 298.15 K, machine-learned potential, ±2 kJ/mol)**

substituent: molecule; product; bond dissociation enthalpy (kJ/mol)
2-oxopropyl: C#CCCSCCC(C)=O; C#CC[CH]SCCC(C)=O + [H]; 391
H: C#CCCSC; C#CC[CH]SC + [H]; 393
cyclopropyl: C#CCCSCC1CC1; C#CC[CH]SCC1CC1 + [H]; 396
propynyl: C#CCCSCC#CC; C#CC[CH]SCC#CC + [H]; 396
ethynyl: C#CCCSCC#C; C#CC[CH]SCC#C + [H]; 398
fluoro: C#CCCSCF; C#CC[CH]SCF + [H]; 402
trifluoromethoxy: C#CCCSCOC(F)(F)F; C#CC[CH]SCOC(F)(F)F + [H]; 403

isopropyl: CC(C)c1cnccc1C=O; CC(C)c1cnc[c]c1C=O + [H]; 474
ethyl: CCc1cnccc1C=O; CCc1cnc[c]c1C=O + [H]; 474
carbamoyl: NC(=O)c1cnccc1C=O; NC(=O)c1cnc[c]c1C=O + [H]; 479
formyl: O=Cc1ccncc1C=O; O=Cc1[c]cncc1C=O + [H]; 481
methylthio: CSc1cnccc1C=O; CSc1cnc[c]c1C=O + [H]; 481
methoxy: COc1cnccc1C=O; COc1cnc[c]c1C=O + [H]; 481
acetyl: CC(=O)c1cnccc1C=O; CC(=O)c1cnc[c]c1C=O + [H]; 483
H: O=Cc1ccncc1; O=Cc1[c]cncc1 + [H]; 483
methoxycarbonyl: COC(=O)c1cnccc1C=O; COC(=O)c1cnc[c]c1C=O + [H]; 484
carboxy: O=Cc1ccncc1C(=O)O; O=Cc1[c]cncc1C(=O)O + [H]; 484
nitro: O=Cc1ccncc1[N+](=O)[O-]; O=Cc1[c]cncc1[N+](=O)[O-] + [H]; 485
cyano: N#Cc1cnccc1C=O; N#Cc1cnc[c]c1C=O + [H]; 486